Reaction enthalpies from bond strengths, calculated (gas phase, 298.15 K, bond dissociation enthalpies in kJ/mol, machine-learned potential, ±2 kJ/mol):

O=C(O)CNC(=O)NCC(=O)O + N → NO + O=CCNC(=O)NCC(=O)O
Broken: O-C in O=C(O)CNC(=O)NCC(=O)O 459, N-H in N 449
Formed: O-N in NO 266, C-H in O=CCNC(=O)NCC(=O)O 379
ΔH = 908 - 645 = 263 kJ/mol

CCOC1CCC1C#N + O → N#CO + CCOC1CCC1
Broken: C-C in CCOC1CCC1C#N 519, O-H in O 496
Formed: C-O in N#CO 492, C-H in CCOC1CCC1 425
ΔH = 1015 - 917 = 98 kJ/mol

O=C(NCF)c1cccc(C(F)(F)F)c1 + [H][H] → O=C(NCF)c1ccccc1 + FC(F)F
Broken: C-C in O=C(NCF)c1cccc(C(F)(F)F)c1 460, H-H in [H][H] 435
Formed: C-H in O=C(NCF)c1ccccc1 473, C-H in FC(F)F 446
ΔH = 895 - 919 = -24 kJ/mol

NC1C=CCCC1 + ClCl → NC1C=CCCC1Cl + Cl
Broken: C-H in NC1C=CCCC1 415, Cl-Cl in ClCl 242
Formed: C-Cl in NC1C=CCCC1Cl 364, H-Cl in Cl 431
ΔH = 657 - 795 = -138 kJ/mol